Calculated positions (Å) and forces (eV/Å, ±0.009), a distorted molecule. Atoms in the order of the SMILES, hydrogens last

C=C(C)/C(CCOC)=N/C

Energy above the relaxed shape: 11.799 eV

Positions:
C1 0.874 0.944 -2.417
C2 -0.428 -0.034 -2.124
C3 -1.500 -0.216 -2.813
C4 -0.687 -0.764 -0.716
C5 0.609 -0.627 0.218
C6 0.561 0.565 1.151
O7 1.713 0.638 1.949
C8 1.843 1.798 2.731
N9 -1.567 -1.370 -0.551
C10 -1.696 -2.101 0.823
H11 1.585 0.753 -1.733
H12 1.051 1.105 -3.176
H13 -1.764 -1.278 -3.034
H14 -1.259 0.411 -3.679
H15 -2.480 0.236 -2.332
H16 0.638 -1.555 1.115
H17 1.675 -0.704 -0.422
H18 -0.354 0.835 1.761
H19 0.720 1.613 0.609
H20 2.896 1.693 3.354
H21 0.798 1.884 3.524
H22 1.898 2.562 2.298
H23 -2.829 -2.280 0.885
H24 -1.419 -1.442 1.642
H25 -1.120 -2.905 0.910

Forces:
C1 -12.594 -9.937 22.617
C2 10.921 3.490 7.076
C3 -8.390 0.894 -6.493
C4 21.666 13.019 -3.714
C5 1.234 -2.620 1.846
C6 0.703 5.000 -1.250
O7 0.933 -1.029 1.028
C8 -1.189 -11.752 9.979
N9 -17.449 -13.055 5.696
C10 -4.813 4.272 -1.571
H11 2.251 0.011 2.179
H12 4.966 5.533 -23.470
H13 0.255 0.819 -0.028
H14 -1.246 -0.610 -0.972
H15 1.774 -0.874 -0.722
H16 0.143 2.169 -2.981
H17 -3.090 0.320 1.914
H18 0.498 -1.314 -0.485
H19 -1.080 -1.966 -0.186
H20 -2.976 0.036 -1.261
H21 3.126 -0.179 -1.923
H22 0.515 11.285 -7.065
H23 1.909 -0.244 0.178
H24 -0.132 0.295 -0.139
H25 2.069 -3.561 -0.250